## Conformers, computed (isolated molecules, atoms numbered as in the SMILES, hydrogens last, from a machine-learned potential, ±0.4 kJ/mol)

### CC(=O)N[C@H]1CC[C@H](S(=O)(=O)c2cn[nH]c2)C1

{"conformer": "1", "shape": "C1-C2-N4-C5 -178°; C2-N4-C5-C6 164°; C7-C8-S9-O10 -46°; C8-S9-C12-C13 -96°", "relative_energy_kj_per_mol": 0.00}
{"conformer": "2", "shape": "C1-C2-N4-C5 180°; C2-N4-C5-C6 -65°; C7-C8-S9-O10 -65°; C8-S9-C12-C13 88°", "relative_energy_kj_per_mol": 3.37}
{"conformer": "3", "shape": "C1-C2-N4-C5 -178°; C2-N4-C5-C6 -65°; C7-C8-S9-O10 178°; C8-S9-C12-C13 -88°", "relative_energy_kj_per_mol": 4.27}
{"conformer": "4", "shape": "C1-C2-N4-C5 180°; C2-N4-C5-C6 -65°; C7-C8-S9-O10 -66°; C8-S9-C12-C13 -77°", "relative_energy_kj_per_mol": 4.89}
{"conformer": "5", "shape": "C1-C2-N4-C5 -177°; C2-N4-C5-C6 -65°; C7-C8-S9-O10 179°; C8-S9-C12-C13 79°", "relative_energy_kj_per_mol": 5.28}

### CC(=O)N[C@H]1CC[C@H](S(N)(=O)=O)[C@@H](C(F)(F)F)C1

{"conformer": "1", "shape": "C1-C2-N4-C5 -179°; C2-N4-C5-C6 159°; C7-C8-S9-N10 158°; C8-S9-N10-H29 103°; C8-C13-C14-F15 -71°; N4 on C5 equatorial; S9 on C8 equatorial; C14 on C13 equatorial", "relative_energy_kj_per_mol": 0.00}
{"conformer": "2", "shape": "C1-C2-N4-C5 -179°; C2-N4-C5-C6 -63°; C7-C8-S9-N10 159°; C8-S9-N10-H29 104°; C8-C13-C14-F15 171°; N4 on C5 equatorial; S9 on C8 equatorial; C14 on C13 equatorial", "relative_energy_kj_per_mol": 4.71}
{"conformer": "3", "shape": "C1-C2-N4-C5 -179°; C2-N4-C5-C6 78°; C7-C8-S9-N10 48°; C8-S9-N10-H29 125°; C8-C13-C14-F15 166°; N4 on C5 equatorial; S9 on C8 equatorial; C14 on C13 equatorial", "relative_energy_kj_per_mol": 9.02}
{"conformer": "4", "shape": "C1-C2-N4-C5 175°; C2-N4-C5-C6 157°; C7-C8-S9-N10 48°; C8-S9-N10-H29 124°; C8-C13-C14-F15 167°; N4 on C5 equatorial; S9 on C8 equatorial; C14 on C13 equatorial", "relative_energy_kj_per_mol": 9.93}

### CC(=O)N[C@H]1CC[C@@H](S(N)(=O)=O)[C@@H](C(F)(F)F)C1

{"conformer": "1", "shape": "C1-C2-N4-C5 177°; C2-N4-C5-C6 156°; C7-C8-S9-N10 -161°; C8-S9-N10-H29 -105°; C8-C13-C14-F15 -47°; N4 on C5 equatorial; S9 on C8 axial; C14 on C13 equatorial", "relative_energy_kj_per_mol": 0.00}
{"conformer": "2", "shape": "C1-C2-N4-C5 174°; C2-N4-C5-C6 156°; C7-C8-S9-N10 -160°; C8-S9-N10-H29 -105°; C8-C13-C14-F15 -166°; N4 on C5 equatorial; S9 on C8 axial; C14 on C13 equatorial", "relative_energy_kj_per_mol": 0.08}
{"conformer": "3", "shape": "C1-C2-N4-C5 -179°; C2-N4-C5-C6 -63°; C7-C8-S9-N10 91°; C8-S9-N10-H29 -60°; C8-C13-C14-F15 -47°; N4 on C5 equatorial; S9 on C8 axial; C14 on C13 equatorial; hydrogen bond N10-H···O3 2.02 Å", "relative_energy_kj_per_mol": 5.79}
{"conformer": "4", "shape": "C1-C2-N4-C5 -179°; C2-N4-C5-C6 83°; C7-C8-S9-N10 -52°; C8-S9-N10-H29 -120°; C8-C13-C14-F15 80°; N4 on C5 equatorial; S9 on C8 axial; C14 on C13 equatorial", "relative_energy_kj_per_mol": 9.14}
{"conformer": "5", "shape": "C1-C2-N4-C5 176°; C2-N4-C5-C6 154°; C7-C8-S9-N10 -54°; C8-S9-N10-H29 117°; C8-C13-C14-F15 -42°; N4 on C5 equatorial; S9 on C8 axial; C14 on C13 equatorial", "relative_energy_kj_per_mol": 9.92}

### CC(=O)N[C@H]1CC[C@H]1C(C)=O

{"conformer": "1", "shape": "C1-C2-N4-C5 -179°; C2-N4-C5-C6 123°; C7-C8-C9-C10 -93°; hydrogen bond N4-H···O11 2.17 Å", "relative_energy_kj_per_mol": 0.00}
{"conformer": "2", "shape": "C1-C2-N4-C5 176°; C2-N4-C5-C6 173°; C7-C8-C9-C10 -164°", "relative_energy_kj_per_mol": 0.33}
{"conformer": "3", "shape": "C1-C2-N4-C5 -169°; C2-N4-C5-C6 -58°; C7-C8-C9-C10 -27°", "relative_energy_kj_per_mol": 8.83}
{"conformer": "4", "shape": "C1-C2-N4-C5 -176°; C2-N4-C5-C6 81°; C7-C8-C9-C10 -142°; hydrogen bond N4-H···O11 2.08 Å", "relative_energy_kj_per_mol": 8.90}

### CC(=O)N[C@H]1CC[C@@H]1C(C)=O

{"conformer": "1", "shape": "C1-C2-N4-C5 -179°; C2-N4-C5-C6 -166°; C7-C8-C9-C10 136°", "relative_energy_kj_per_mol": 0.00}
{"conformer": "2", "shape": "C1-C2-N4-C5 -177°; C2-N4-C5-C6 150°; C7-C8-C9-C10 -173°", "relative_energy_kj_per_mol": 0.14}
{"conformer": "3", "shape": "C1-C2-N4-C5 -179°; C2-N4-C5-C6 -56°; C7-C8-C9-C10 75°", "relative_energy_kj_per_mol": 0.37}
{"conformer": "4", "shape": "C1-C2-N4-C5 177°; C2-N4-C5-C6 163°; C7-C8-C9-C10 -72°", "relative_energy_kj_per_mol": 4.40}

### CC(=O)N[C@H]1CC[C@H]1C(N)=O

{"conformer": "1", "shape": "C1-C2-N4-C5 178°; C2-N4-C5-C6 -174°; C7-C8-C9-N10 -169°; C8-C9-N10-H22 -17°; hydrogen bond N10-H···O3 2.27 Å", "relative_energy_kj_per_mol": 0.00}
{"conformer": "2", "shape": "C1-C2-N4-C5 -180°; C2-N4-C5-C6 132°; C7-C8-C9-N10 -111°; C8-C9-N10-H22 176°; hydrogen bond N4-H···O11 2.21 Å", "relative_energy_kj_per_mol": 5.46}
{"conformer": "3", "shape": "C1-C2-N4-C5 -175°; C2-N4-C5-C6 165°; C7-C8-C9-N10 166°; C8-C9-N10-H22 -174°; hydrogen bond N10-H···O3 2.07 Å", "relative_energy_kj_per_mol": 7.01}
{"conformer": "4", "shape": "C1-C2-N4-C5 -178°; C2-N4-C5-C6 166°; C7-C8-C9-N10 168°; C8-C9-N10-H22 -173°; hydrogen bond N10-H···O3 2.07 Å", "relative_energy_kj_per_mol": 7.07}